**Computed bond strengths (gas phase, 298.15 K, ±0.5 kcal/mol)**

CS(=O)(=O)OCCCc1ccccc1:

bond	radicals formed	bond dissociation enthalpy (kcal/mol)
C-S	[CH3] + O=[S](=O)OCCCc1ccccc1	78.5
C-C	[CH2]COS(C)(=O)=O + [CH2]c1ccccc1	80.1
O-S	C[S](=O)=O + [O]CCCc1ccccc1	82.3
C-H	CS(=O)(=O)OCC[CH]c1ccccc1 + [H]	88.5
C-O	CS([O])(=O)=O + [CH2]CCc1ccccc1	89.9
C-C	[CH2]OS(C)(=O)=O + [CH2]Cc1ccccc1	92.6
C-H	CS(=O)(=O)O[CH]CCc1ccccc1 + [H]	98.1
C-H	CS(=O)(=O)OC[CH]Cc1ccccc1 + [H]	99.7
C-H	[CH2]S(=O)(=O)OCCCc1ccccc1 + [H]	104.3
C-C	[CH2]CCOS(C)(=O)=O + [c]1ccccc1	104.3
C-H	CS(=O)(=O)OCCCc1[c]cccc1 + [H]	112.5
C-H	CS(=O)(=O)OCCCc1c[c]ccc1 + [H]	112.5
C-H	CS(=O)(=O)OCCCc1cc[c]cc1 + [H]	113.0

CC(C)(C)OC(=O)CC(=O)O:

bond	radicals formed	bond dissociation enthalpy (kcal/mol)
C-C	CC(C)(C)O[C]=O + [CH2]C(=O)O	85.3
C-C	[CH2]C(=O)OC(C)(C)C + O=[C]O	87.5
C-C	[CH3] + C[C](C)OC(=O)CC(=O)O	89.9
C-O	C[C](C)C + [O]C(=O)CC(=O)O	92.1
C-H	CC(C)(C)OC(=O)[CH]C(=O)O + [H]	93.0
C-O	CC(C)(C)[O] + O=[C]CC(=O)O	100.9
C-H	[CH2]C(C)(C)OC(=O)CC(=O)O + [H]	102.5
C-O	CC(C)(C)OC(=O)C[C]=O + [OH]	109.7
O-H	CC(C)(C)OC(=O)CC([O])=O + [H]	110.9

CC(C)(CC1CC1)C(F)(F)F:

bond	radicals formed	bond dissociation enthalpy (kcal/mol)
C-C	C[C](C)C(F)(F)F + [CH2]C1CC1	84.9
C-C	[CH3] + C[C](CC1CC1)C(F)(F)F	88.6
C-H	CC(C)([CH]C1CC1)C(F)(F)F + [H]	97.9
C-C	C[C](C)CC1CC1 + F[C](F)F	98.5
C-C	[CH2]C(C)(C)C(F)(F)F + [CH]1CC1	98.7
C-H	[CH2]C(C)(CC1CC1)C(F)(F)F + [H]	102.7
C-H	CC(C)(C[C]1CC1)C(F)(F)F + [H]	105.7
C-H	CC(C)(CC1[CH]C1)C(F)(F)F + [H]	108.9
C-F	CC(C)(CC1CC1)[C](F)F + [F]	127.3

CC1CC1C=Nc1ccc(C(F)F)cn1:

bond	radicals formed	bond dissociation enthalpy (kcal/mol)
C-N	CC1CC1C=[N] + FC(F)c1cc[c]nc1	92.6
C-H	CC1CC1C=Nc1ccc([C](F)F)cn1 + [H]	93.0
C-H	CC1C[C]1C=Nc1ccc(C(F)F)cn1 + [H]	97.6
C-H	[CH2]C1CC1C=Nc1ccc(C(F)F)cn1 + [H]	98.2
C-C	[CH3] + FC(F)c1ccc(N=CC2[CH]C2)nc1	99.1
C-H	CC1CC1[C]=Nc1ccc(C(F)F)cn1 + [H]	100.3
C-H	C[C]1CC1C=Nc1ccc(C(F)F)cn1 + [H]	105.8
C-C	CC1[CH]C1 + [CH]=Nc1ccc(C(F)F)cn1	105.9
C-F	CC1CC1C=Nc1ccc([CH]F)cn1 + [F]	106.7
C-C	CC1CC1C=Nc1cc[c]cn1 + F[CH]F	107.8
C-H	CC1CC1C=Nc1ccc(C(F)F)[c]n1 + [H]	107.9
C-H	CC1[CH]C1C=Nc1ccc(C(F)F)cn1 + [H]	109.3
C-H	CC1CC1C=Nc1c[c]c(C(F)F)cn1 + [H]	113.1
C-H	CC1CC1C=Nc1[c]cc(C(F)F)cn1 + [H]	114.9

NCC(F)(F)c1cnon1:

bond	radicals formed	bond dissociation enthalpy (kcal/mol)
C-C	[CH2]N + F[C](F)c1cnon1	86.3
C-N	[NH2] + [CH2]C(F)(F)c1cnon1	89.1
C-H	N[CH]C(F)(F)c1cnon1 + [H]	92.5
N-H	[NH]CC(F)(F)c1cnon1 + [H]	102.5
C-F	NC[C](F)c1cnon1 + [F]	110.6
C-C	NC[C](F)F + [c]1cnon1	111.0
C-H	NCC(F)(F)c1[c]non1 + [H]	120.9

C#Cc1c[nH]c2cc(OC(C)=O)ccc12:

bond	radicals formed	bond dissociation enthalpy (kcal/mol)
C-O	C#Cc1c[nH]c2cc([O])ccc12 + C[C]=O	72.3
N-H	C#CC1=C[N]c2cc(OC(C)=O)ccc21 + [H]	88.5
C-C	C#Cc1c[nH]c2cc(O[C]=O)ccc12 + [CH3]	92.9
C-H	C#Cc1c[nH]c2cc(OC([CH2])=O)ccc12 + [H]	98.4
C-O	C#Cc1c[nH]c2c[c]ccc12 + CC([O])=O	100.0
C-H	C#Cc1c[nH]c2[c]c(OC(C)=O)ccc12 + [H]	113.9
C-H	C#Cc1c[nH]c2cc(OC(C)=O)c[c]c12 + [H]	114.4
C-H	C#Cc1c[nH]c2cc(OC(C)=O)[c]cc12 + [H]	114.7
C-H	C#Cc1[c][nH]c2cc(OC(C)=O)ccc12 + [H]	120.2
C-H	[C]#Cc1c[nH]c2cc(OC(C)=O)ccc12 + [H]	124.5
C-C	[C]#C + CC(=O)Oc1ccc2[c]c[nH]c2c1	148.3

O=CC1CSC(O)C1:

bond	radicals formed	bond dissociation enthalpy (kcal/mol)
C-C	[CH]=O + OC1C[CH]CS1	81.9
C-H	O=C[C]1CSC(O)C1 + [H]	88.2
C-H	O=CC1[CH]SC(O)C1 + [H]	89.5
C-O	O=CC1C[CH]SC1 + [OH]	89.8
C-H	O=[C]C1CSC(O)C1 + [H]	90.2
C-H	O=CC1CS[C](O)C1 + [H]	94.8
C-H	O=CC1[CH]C(O)SC1 + [H]	100.1
O-H	[O]C1CC(C=O)CS1 + [H]	101.7

NC(=O)C(N)C(=O)NCC1CC1:

bond	radicals formed	bond dissociation enthalpy (kcal/mol)
C-C	N[CH]C(N)=O + O=[C]NCC1CC1	76.5
C-C	N[C]=O + N[CH]C(=O)NCC1CC1	76.6
C-H	N[C](C(N)=O)C(=O)NCC1CC1 + [H]	80.2
C-N	NC(=O)[CH]C(=O)NCC1CC1 + [NH2]	84.2
C-H	NC(=O)C(N)C(=O)N[CH]C1CC1 + [H]	91.6
C-C	[CH2]NC(=O)C(N)C(N)=O + [CH]1CC1	92.3
C-N	[NH]C(=O)C(N)C(N)=O + [CH2]C1CC1	96.4
N-H	[NH]C(C(N)=O)C(=O)NCC1CC1 + [H]	101.5
C-N	NC(=O)C(N)[C]=O + [NH]CC1CC1	105.2
C-N	[NH2] + NC([C]=O)C(=O)NCC1CC1	106.7
C-H	NC(=O)C(N)C(=O)NC[C]1CC1 + [H]	107.7
C-H	NC(=O)C(N)C(=O)NCC1[CH]C1 + [H]	109.3
N-H	NC(=O)C(N)C(=O)[N]CC1CC1 + [H]	113.8
N-H	[NH]C(=O)C(N)C(=O)NCC1CC1 + [H]	114.3